Geometry and vibrations, computed (isolated molecules, Å, at the energy minimum)

**C=C[C@@H](NC(=O)c1ccccc1)S(C)(=O)=O, C11H13NO3S**

29
C=C[C@@H](NC(=O)c1ccccc1)S(C)(=O)=O C11H13NO3S
H -1.15 0.33 1.68
H -0.69 -2.37 -2.55
S -1.77 -0.28 -2.41
O -2.00 -0.23 -3.82
C 2.00 -0.87 2.08
C 0.86 -0.40 1.43
C 0.16 2.99 -2.06
H 2.93 -1.25 3.97
O -2.73 0.28 -1.49
H -2.43 -2.48 -2.14
C 2.05 -0.90 3.47
H 0.97 -0.51 5.29
C -0.17 0.52 -2.07
C 0.94 -0.48 4.21
C -0.20 1.88 -2.69
H -1.24 -2.02 -0.89
H 2.84 -1.21 1.48
H -0.55 1.09 -0.10
H -1.07 0.27 4.13
O 1.57 -1.17 -0.71
C 0.87 -0.41 -0.07
H 0.50 2.98 -1.03
C -0.24 0.01 2.17
C -0.20 -0.04 3.56
H 0.58 -0.12 -2.54
H -0.53 1.91 -3.72
H 0.13 3.94 -2.57
N 0.05 0.51 -0.66
C -1.49 -1.96 -1.94

Vibrational wavenumbers, cm⁻¹: 26, 34, 45, 65, 84, 100, 157, 178, 185, 209, 230, 285, 296, 333, 339, 394, 410, 436, 479, 497, 516, 537, 562, 624, 654, 677, 703, 723, 774, 783, 812, 865, 882, 948, 954, 967, 978, 997, 1002, 1014, 1017, 1026, 1035, 1051, 1103, 1138, 1173, 1176, 1202, 1212, 1241, 1280, 1321, 1327, 1347, 1356, 1357, 1374, 1452, 1453, 1460, 1481, 1524, 1552, 1630, 1652, 1692, 1735, 3066, 3084, 3159, 3171, 3172, 3184, 3188, 3194, 3199, 3209, 3215, 3252, 3638
Zero-point energy: 597.3 kJ/mol
Entropy at 298.15 K (vibrations below 60 cm^-1 counted as 60): 530.6 J/(mol K)
Rotational constants (GHz): 0.946, 0.264, 0.254

**C=C[C@@H](NC(=O)c1ccccc1)c1ccccc1, C16H15NO**

33
C=C[C@@H](NC(=O)c1ccccc1)c1ccccc1 C16H15NO
C -3.80 1.11 -1.56
H -0.02 0.95 -0.72
N 0.04 0.88 0.28
H 2.38 3.96 -0.33
H 2.92 0.28 -1.33
H 1.21 0.82 1.94
H -5.23 -1.42 0.19
H -1.87 1.94 -1.18
C -2.32 0.32 0.17
H 0.69 3.22 -0.42
C 1.92 -1.59 1.31
C 2.80 -0.58 -0.69
C 2.06 -0.47 0.49
O -0.96 -0.07 2.08
C -1.03 0.35 0.94
C 2.51 -2.80 0.96
H 3.22 1.99 0.79
C -4.49 -0.69 -0.11
C 3.25 -2.90 -0.21
H 3.71 -3.84 -0.48
C 1.37 0.83 0.86
H 2.40 -3.65 1.61
H 1.33 -1.50 2.22
C -2.58 1.18 -0.89
C 1.72 3.12 -0.13
H 3.96 -1.87 -1.95
H -3.06 -1.26 1.40
C 2.18 2.04 0.49
C -4.75 0.17 -1.17
C 3.39 -1.79 -1.04
H -4.01 1.79 -2.37
H -5.70 0.11 -1.69
C -3.28 -0.61 0.56

Vibrational wavenumbers, cm⁻¹: 22, 28, 38, 64, 84, 90, 126, 187, 205, 228, 252, 325, 359, 370, 410, 411, 415, 495, 502, 532, 575, 615, 625, 629, 677, 689, 703, 713, 722, 779, 810, 831, 864, 865, 898, 939, 941, 947, 993, 995, 998, 1008, 1012, 1013, 1020, 1020, 1030, 1049, 1051, 1100, 1102, 1141, 1173, 1175, 1180, 1199, 1201, 1229, 1275, 1280, 1322, 1328, 1340, 1351, 1362, 1377, 1451, 1480, 1490, 1520, 1531, 1544, 1629, 1632, 1651, 1652, 1692, 1729, 3072, 3152, 3166, 3170, 3177, 3181, 3186, 3189, 3196, 3198, 3206, 3207, 3213, 3245, 3617
Zero-point energy: 708.6 kJ/mol
Entropy at 298.15 K (vibrations below 60 cm^-1 counted as 60): 529.0 J/(mol K)
Rotational constants (GHz): 0.685, 0.244, 0.213

**C=CCNC(=O)c1ccccc1, C10H11NO**

23
C=CCNC(=O)c1ccccc1 C10H11NO
H 1.00 2.17 -4.49
C 0.09 0.30 3.56
O -1.92 0.84 -0.08
C -0.50 0.59 2.34
H -1.16 1.44 2.21
C 1.13 -1.65 2.60
H 0.70 -2.03 0.54
C 0.55 -1.36 1.38
H 1.37 -1.04 4.65
H 0.57 -0.73 -1.12
H 1.76 -2.52 2.71
H -1.93 0.19 -2.38
N -0.37 -0.39 -1.18
H -0.09 0.95 4.41
H -0.26 2.12 -2.39
C -0.27 -0.24 1.23
C -0.86 0.00 -2.49
H 0.61 0.39 -4.77
C -0.93 0.13 -0.05
C 0.51 1.26 -4.15
C -0.17 1.23 -3.01
H -0.72 -0.83 -3.19
C 0.91 -0.81 3.69

Vibrational wavenumbers, cm⁻¹: 25, 45, 61, 101, 150, 189, 279, 329, 360, 411, 417, 450, 506, 519, 625, 654, 692, 704, 723, 811, 818, 865, 927, 943, 948, 991, 996, 1013, 1017, 1026, 1044, 1061, 1101, 1168, 1175, 1176, 1200, 1279, 1310, 1317, 1330, 1351, 1380, 1460, 1477, 1482, 1523, 1554, 1630, 1652, 1694, 1733, 3065, 3124, 3142, 3166, 3180, 3188, 3198, 3207, 3214, 3237, 3641
Zero-point energy: 496.8 kJ/mol
Entropy at 298.15 K (vibrations below 60 cm^-1 counted as 60): 440.5 J/(mol K)
Rotational constants (GHz): 2.405, 0.443, 0.409

**CC(=O)[C@@H](C)NC(=O)c1ccccc1, C11H13NO2**

27
CC(=O)[C@@H](C)NC(=O)c1ccccc1 C11H13NO2
C -0.77 2.12 -0.85
H -1.12 -2.70 0.27
C 1.42 -2.24 3.42
H 0.21 0.54 0.96
H 0.32 0.24 -3.45
H 2.05 -1.84 4.21
H -1.38 4.17 -0.97
H -0.08 2.39 -4.64
H -0.44 -3.42 1.73
C 0.44 -1.52 1.15
O 1.01 0.03 2.86
H -0.99 2.05 0.20
C -0.28 1.01 -1.55
C 0.97 -1.13 2.52
C -0.01 -0.31 -0.91
C -0.74 -2.48 1.27
O 0.11 -1.33 -1.56
H -1.54 -2.04 1.86
C -1.00 3.32 -1.52
C -0.04 1.11 -2.92
C -0.75 3.42 -2.88
H 0.54 -2.71 3.87
H 1.24 -2.02 0.61
H 1.95 -3.01 2.86
N 0.07 -0.31 0.45
C -0.27 2.31 -3.58
H -0.92 4.35 -3.39

Vibrational wavenumbers, cm⁻¹: 32, 51, 67, 92, 95, 126, 170, 217, 226, 254, 301, 335, 386, 409, 413, 476, 523, 549, 580, 625, 635, 676, 702, 721, 775, 815, 863, 909, 934, 950, 972, 984, 996, 1013, 1018, 1049, 1098, 1105, 1127, 1136, 1175, 1189, 1202, 1230, 1280, 1330, 1340, 1353, 1379, 1401, 1410, 1475, 1479, 1484, 1495, 1516, 1522, 1549, 1630, 1653, 1721, 1768, 3023, 3047, 3050, 3123, 3128, 3150, 3167, 3181, 3188, 3198, 3208, 3215, 3605
Zero-point energy: 581.8 kJ/mol
Entropy at 298.15 K (vibrations below 60 cm^-1 counted as 60): 488.4 J/(mol K)
Rotational constants (GHz): 1.673, 0.334, 0.296

**CC(=O)[C@@H](CO)NC(=O)c1ccccc1, C11H13NO3**

28
CC(=O)[C@@H](CO)NC(=O)c1ccccc1 C11H13NO3
H 0.07 1.59 3.06
C -0.46 -3.34 -2.65
H 0.55 -3.72 -0.29
C 0.41 4.41 1.20
H 0.59 5.47 1.30
H -0.15 2.08 -1.18
O -0.67 -0.42 1.85
C -0.28 0.20 0.87
C -0.11 -1.99 -2.09
C 0.23 3.85 -0.06
N -0.05 -0.39 -0.32
H -1.41 -1.98 -0.41
C 0.36 3.60 2.33
H 0.33 0.13 -1.10
O 0.35 -1.11 -2.78
H 0.43 -3.96 -2.67
C 0.13 2.24 2.20
C 0.01 2.49 -0.20
H -0.80 -3.22 -3.68
H 0.26 4.48 -0.94
O -0.18 -3.09 1.46
C -0.04 1.67 0.93
H 1.46 -2.37 0.39
H -1.22 -3.85 -2.06
C 0.45 -2.78 0.25
H 0.49 4.03 3.31
H -0.41 -2.24 1.87
C -0.35 -1.77 -0.60

Vibrational wavenumbers, cm⁻¹: 29, 51, 59, 68, 96, 116, 144, 188, 214, 223, 281, 315, 376, 403, 410, 439, 465, 535, 555, 589, 625, 643, 679, 696, 702, 726, 816, 826, 862, 894, 927, 949, 996, 997, 1014, 1018, 1038, 1050, 1086, 1103, 1116, 1127, 1176, 1185, 1204, 1216, 1263, 1266, 1304, 1330, 1356, 1388, 1392, 1405, 1477, 1481, 1487, 1498, 1510, 1524, 1562, 1628, 1653, 1702, 1767, 3006, 3024, 3052, 3096, 3129, 3163, 3179, 3188, 3199, 3209, 3216, 3596, 3627
Zero-point energy: 597.5 kJ/mol
Entropy at 298.15 K (vibrations below 60 cm^-1 counted as 60): 505.0 J/(mol K)
Rotational constants (GHz): 1.195, 0.323, 0.260